Computed isomers (gas phase, 298.15 K)

**C8H13F2NO2 (±0.02 eV)**

| isomer | relative enthalpy (eV) |
| --- | --- |
| CC(=O)CCN(C)C(=O)CC(F)F | 0.291 |
| CC(C)(C)CC(=O)O/N=C/C(F)F | 1.952 |
| O/N=C/[C@H]1CCC[C@H](O)[C@@H]1C(F)F | 1.924 |
| CC(=O)NC(F)(F)[C@H]1CCCCO1 | 0.023 |
| CO/C(CCC(C)=O)=N/CC(F)F | 1.043 |
| CO[C@]1(F)CCC[C@H](C(N)=O)[C@@H]1F | 0.000 |

**C5H6F3NO (±0.009 eV)**

| isomer | relative enthalpy (eV) |
| --- | --- |
| C=C[C@H]1C[N@]1OC(F)(F)F | 0.000 |
| C=C[C@H]1C[N@@]1OC(F)(F)F | 0.018 |

**C15H22 (±0.011 eV)**

| isomer | relative enthalpy (eV) |
| --- | --- |
| CC(C)[C@H]1CCC[C@@H](c2ccccc2)C1 | 0.000 |
| CC(C)[C@H]1CCC[C@H](c2ccccc2)C1 | 0.065 |

**C8H10N2O2 (±0.02 eV)**

| isomer | relative enthalpy (eV) |
| --- | --- |
| CC(=O)Oc1ccnc(CN)c1 | 0.570 |
| CN(C)c1ccnc(C(=O)O)c1 | 0.319 |
| CC(C)c1cc([N+](=O)[O-])ccn1 | 3.260 |
| COC(=O)c1cc(C)nc(N)c1 | 0.000 |
| CC(=O)Nc1ccnc(CO)c1 | 0.263 |

**C9H18O3S (±0.01 eV)**

| isomer | relative enthalpy (eV) |
| --- | --- |
| CC(C)[C@H]1CCC[C@@H](S(C)(=O)=O)O1 | 0.000 |
| CC(C)[C@H]1CCC[C@H](S(C)(=O)=O)O1 | 0.000 |

**C6H13NO2S2 (±0.009 eV)**

| isomer | relative enthalpy (eV) |
| --- | --- |
| CS[C@H]1CCC[C@@H]1S(N)(=O)=O | 0.000 |
| CS[C@H]1CCC[C@H]1S(N)(=O)=O | 0.112 |

**C7H9NO2 (±0.009 eV)**

| isomer | relative enthalpy (eV) |
| --- | --- |
| C#CC/C(CC(C)=O)=N\O | 0.000 |
| C#CC/C(CC(C)=O)=N/O | 0.021 |

**C10H16N4O3S2 (±0.013 eV)**

| isomer | relative enthalpy (eV) |
| --- | --- |
| O=S(=O)(N[C@H]1C[C@@H]2CCOCSC[C@@H]21)c1ncn[nH]1 | 0.164 |
| O=S(=O)(N[C@H]1C[C@H]2CCOCSC[C@@H]21)c1ncn[nH]1 | 0.000 |
| O=S(=O)(N[C@H]1C[C@H]2CCOCSC[C@H]21)c1ncn[nH]1 | 0.235 |
| O=S(=O)(N[C@H]1C[C@@H]2CCOCSC[C@H]21)c1ncn[nH]1 | 0.179 |